## Reaction energies, calculated (isolated molecules, 298.15 K, ±0.7 kcal/mol)

| reaction | type | heat of reaction (kcal/mol) |
| --- | --- | --- |
| CS(=O)(=O)C1=CCCC1[SiH3] + Cl ⇌ CS(=O)(=O)C1(Cl)CCCC1[SiH3] | addition of hydrogen chloride to the C=C bond | -12.4 |
| CS(=O)(=O)C1=CCCC1[SiH3] + ClCl ⇌ O=S(=O)(CCl)C1=CCCC1[SiH3] + Cl | chlorination of a saturated carbon | -23.5 |
| ClC=CC=CBr + C ⇌ C=CCl + CC=CBr | exchange of groups with methane | 8.1 |
| ClC=CC=CBr + BrBr ⇌ ClC(Br)C(Br)C=CBr | addition of bromine to the C=C bond | -19.4 |
| COC(=O)c1cccc(Br)c1 + O[N+](=O)[O-] ⇌ COC(=O)c1ccc([N+](=O)[O-])c(Br)c1 + O | nitration of the aromatic ring with nitric acid | -22.4 |
| COC(=O)c1cccc(Br)c1 + ClCl ⇌ O=C(OCCl)c1cccc(Br)c1 + Cl | chlorination of a saturated carbon | -27.9 |
| C=CC=CSC(C=C)C(=O)O + C=CC=C ⇌ C=CC(SC=CC1CC=CCC1)C(=O)O | Diels-Alder reaction with 1,3-butadiene | -35.8 |
| C=CC=CSC(C=C)C(=O)O + [H][H] ⇌ C=CC=CSC(CC)C(=O)O | hydrogenation of the C=C bond | -32.1 |